# Bond strengths of CC1CCCC(S)C1, calculated (isolated molecules, 298.15 K, ±1.9 kJ/mol)

| bond | radicals formed | bond dissociation enthalpy (kJ/mol) |
| --- | --- | --- |
| C-H | [CH2]C1CCCC(S)C1 + hydrogen atom, [H] | 426 |
| C-H | CC1[CH]CCC(S)C1 + hydrogen atom, [H] | 416 |
| C-H | CC1[CH]C(S)CCC1 + hydrogen atom, [H] | 415 |
| C-H | CC1C[CH]CC(S)C1 + hydrogen atom, [H] | 414 |
| C-H | CC1CC[CH]C(S)C1 + hydrogen atom, [H] | 413 |
| C-H | C[C]1CCCC(S)C1 + hydrogen atom, [H] | 407 |
| C-H | CC1CCC[C](S)C1 + hydrogen atom, [H] | 390 |
| C-C | methyl radical, [CH3] + SC1C[CH]CCC1 | 373 |
| S-H | CC1CCCC([S])C1 + hydrogen atom, [H] | 367 |
| C-S | CC1C[CH]CCC1 + sulfanyl radical, [SH] | 314 |